Calculated vibrations (gas phase, harmonic)

CS(=O)(=O)c1ccc2cccc(S(N)(=O)=O)c2c1, C11H11NO4S2

Frequencies (harmonic, cm-1): 26, 53, 69, 88, 95, 161, 172, 179, 201, 218, 247, 286, 291, 313, 326, 348, 390, 416, 438, 464, 484, 497, 525, 540, 542, 556, 576, 614, 642, 666, 692, 764, 776, 804, 843, 857, 866, 900, 916, 955, 976, 978, 991, 1004, 1014, 1076, 1087, 1119, 1162, 1168, 1186, 1195, 1222, 1240, 1291, 1353, 1358, 1376, 1396, 1409, 1412, 1459, 1462, 1469, 1476, 1540, 1593, 1616, 1635, 1668, 3058, 3165, 3175, 3184, 3187, 3206, 3214, 3220, 3240, 3535, 3652
Zero-point energy: 133.7 kcal/mol
Entropy at 298.15 K (vibrations below 60 cm^-1 counted as 60): 538.1 J/(mol K)
Rotational constants (GHz): 0.573, 0.261, 0.194

CS(=O)(=O)c1ccc2ccsc2c1, C9H8O2S2

Frequencies (harmonic, cm-1): 34, 77, 139, 186, 199, 214, 259, 297, 325, 343, 424, 445, 480, 511, 514, 529, 602, 625, 688, 708, 758, 769, 789, 830, 841, 895, 908, 917, 975, 977, 981, 1067, 1097, 1135, 1155, 1192, 1230, 1274, 1348, 1351, 1373, 1383, 1416, 1459, 1462, 1490, 1524, 1599, 1636, 3060, 3166, 3177, 3192, 3206, 3211, 3220, 3250
Zero-point energy: 95.7 kcal/mol
Entropy at 298.15 K (vibrations below 60 cm^-1 counted as 60): 439.4 J/(mol K)
Rotational constants (GHz): 1.623, 0.367, 0.321

CS(=O)(=O)c1ccc2cnoc2n1, C7H6N2O3S

Frequencies (harmonic, cm-1): 30, 84, 145, 194, 220, 235, 270, 290, 331, 390, 433, 460, 515, 538, 584, 618, 672, 708, 782, 793, 797, 849, 892, 899, 941, 948, 978, 989, 993, 1134, 1148, 1190, 1212, 1280, 1316, 1350, 1354, 1380, 1414, 1454, 1463, 1480, 1533, 1636, 1647, 3067, 3171, 3191, 3208, 3230, 3253
Zero-point energy: 82.5 kcal/mol
Entropy at 298.15 K (vibrations below 60 cm^-1 counted as 60): 425.3 J/(mol K)
Rotational constants (GHz): 1.921, 0.447, 0.392